Conformers, computed (isolated molecules, atoms numbered as in the SMILES, hydrogens last, ±0.4 kJ/mol):

Cc1ccc(NC(=O)N[Si](C)(C)C)cc1

conformer	shape	relative energy (kJ/mol)
1	C4-C5-N6-C7 -128°; C5-N6-C7-O8 179°; N6-C7-N9-Si10 -180°; C7-N9-Si10-C11 180°	0.00
2	C4-C5-N6-C7 -174°; C5-N6-C7-O8 1°; N6-C7-N9-Si10 180°; C7-N9-Si10-C11 -178°	1.61
3	C4-C5-N6-C7 164°; C5-N6-C7-O8 0°; N6-C7-N9-Si10 -27°; C7-N9-Si10-C11 -53°	10.01
4	C4-C5-N6-C7 -15°; C5-N6-C7-O8 -2°; N6-C7-N9-Si10 -31°; C7-N9-Si10-C11 -172°	10.02

CSc1cc(NS(=O)(=O)[C@H]2CNCS2)cc(C(=O)S(C)(=O)=O)c1

conformer	shape	relative energy (kJ/mol)
1	C1-S2-C3-C4 -178°; C4-C5-N6-S7 123°; C5-N6-S7-O8 -171°; N6-S7-C10-C11 -166°; C15-C16-C17-O18 -1°	0.00
2	C1-S2-C3-C4 -2°; C4-C5-N6-S7 54°; C5-N6-S7-O8 -176°; N6-S7-C10-C11 -174°; C15-C16-C17-O18 176°	7.51
3	C1-S2-C3-C4 -1°; C4-C5-N6-S7 175°; C5-N6-S7-O8 -37°; N6-S7-C10-C11 69°; C15-C16-C17-O18 -7°	20.38
4	C1-S2-C3-C4 -180°; C4-C5-N6-S7 -94°; C5-N6-S7-O8 -155°; N6-S7-C10-C11 68°; C15-C16-C17-O18 2°	20.75

O=S(=O)(N[C@]12CCC[C@H]1NCC2)[C@H]1C[C@H]2CCCC[C@@H]2N1

conformer	shape	relative energy (kJ/mol)
1	O1-S2-N4-C5 -6°; S2-N4-C5-C6 67°; O1-S2-C13-C14 -177°; C14 on C15 equatorial; N21 on C20 equatorial	0.00
2	O1-S2-N4-C5 145°; S2-N4-C5-C6 -71°; O1-S2-C13-C14 -60°; C14 on C15 equatorial; N21 on C20 equatorial	4.57
3	O1-S2-N4-C5 109°; S2-N4-C5-C6 -178°; O1-S2-C13-C14 -172°; C14 on C15 equatorial; N21 on C20 equatorial; hydrogen bond N10-H···O3 2.22 Å	6.21
4	O1-S2-N4-C5 146°; S2-N4-C5-C6 -72°; O1-S2-C13-C14 -61°; C14 on C15 equatorial; N21 on C20 equatorial	8.49
5	O1-S2-N4-C5 -59°; S2-N4-C5-C6 134°; O1-S2-C13-C14 -171°; C14 on C15 equatorial; N21 on C20 equatorial	10.24

O=S(=O)(N[C@]12CCC[C@H]1NCC2)[C@@H]1C[C@H]2CCCC[C@H]2N1

conformer	shape	relative energy (kJ/mol)
1	O1-S2-N4-C5 -6°; S2-N4-C5-C6 -59°; O1-S2-C13-C14 56°; C14 on C15 axial; N21 on C20 equatorial	0.00
2	O1-S2-N4-C5 -165°; S2-N4-C5-C6 -54°; O1-S2-C13-C14 49°; C14 on C15 axial; N21 on C20 equatorial	2.95
3	O1-S2-N4-C5 -141°; S2-N4-C5-C6 175°; O1-S2-C13-C14 73°; C14 on C15 axial; N21 on C20 equatorial	8.62
4	O1-S2-N4-C5 173°; S2-N4-C5-C6 153°; O1-S2-C13-C14 70°; C14 on C15 equatorial; N21 on C20 axial	9.31
5	O1-S2-N4-C5 48°; S2-N4-C5-C6 -48°; O1-S2-C13-C14 77°; C14 on C15 equatorial; N21 on C20 axial	11.04

O=S(=O)(N[C@]12CCC[C@H]1NCC2)[C@@H]1C[C@@H]2CCCC[C@H]2N1

conformer	shape	relative energy (kJ/mol)
1	O1-S2-N4-C5 -113°; S2-N4-C5-C6 -78°; O1-S2-C13-C14 -58°; C14 on C15 equatorial; N21 on C20 equatorial	0.00
2	O1-S2-N4-C5 -125°; S2-N4-C5-C6 -67°; O1-S2-C13-C14 -58°; C14 on C15 equatorial; N21 on C20 equatorial	0.16
3	O1-S2-N4-C5 -177°; S2-N4-C5-C6 -80°; O1-S2-C13-C14 59°; C14 on C15 equatorial; N21 on C20 equatorial	2.92
4	O1-S2-N4-C5 9°; S2-N4-C5-C6 -67°; O1-S2-C13-C14 177°; C14 on C15 equatorial; N21 on C20 equatorial	3.44
5	O1-S2-N4-C5 -179°; S2-N4-C5-C6 48°; O1-S2-C13-C14 62°; C14 on C15 equatorial; N21 on C20 equatorial	5.56

O=S(=O)(N[C@]12CCC[C@@H]1NCC2)[C@@H]1C[C@H]2CCCC[C@@H]2N1

conformer	shape	relative energy (kJ/mol)
1	O1-S2-N4-C5 9°; S2-N4-C5-C6 -79°; O1-S2-C13-C14 169°; C14 on C15 equatorial; N21 on C20 equatorial	0.00
2	O1-S2-N4-C5 -5°; S2-N4-C5-C6 -70°; O1-S2-C13-C14 -75°; C14 on C15 equatorial; N21 on C20 equatorial	3.00
3	O1-S2-N4-C5 -15°; S2-N4-C5-C6 -67°; O1-S2-C13-C14 -74°; C14 on C15 equatorial; N21 on C20 equatorial	6.22
4	O1-S2-N4-C5 28°; S2-N4-C5-C6 -87°; O1-S2-C13-C14 158°; C14 on C15 equatorial; N21 on C20 equatorial	12.87
5	O1-S2-N4-C5 -63°; S2-N4-C5-C6 -97°; O1-S2-C13-C14 -58°; C14 on C15 equatorial; N21 on C20 equatorial	17.35